Enthalpies of homolysis, computed (isolated molecules, 298.15 K, machine-learned potential, ±0.019 eV)

C=C(C)CC(=O)S:

bond: radicals formed | enthalpy of homolysis (eV)
C-H: [CH]=C(C)CC(=O)S + hydrogen atom, [H] | 4.875
C-C: C=[C]CC(=O)S + methyl radical, [CH3] | 4.365
C-C: C=[C]C + [CH2]C(=O)S | 4.053
C-H: [CH2]C(=C)CC(=O)S + hydrogen atom, [H] | 3.861
S-H: C=C(C)CC(=O)[S] + hydrogen atom, [H] | 3.783
C-H: C=C(C)[CH]C(=O)S + hydrogen atom, [H] | 3.624
C-S: C=C(C)C[C]=O + sulfanyl radical, [SH] | 3.213
C-C: [CH2]C(=C)C + O=[C]S | 2.944

CC#CCC(=O)S:

C-C: methyl radical, [CH3] + [C]#CCC(=O)S | 5.503
C-C: [C]#CC + [CH2]C(=O)S | 5.137
C-H: [CH2]C#CCC(=O)S + hydrogen atom, [H] | 3.964
S-H: CC#CCC(=O)[S] + hydrogen atom, [H] | 3.795
C-H: CC#C[CH]C(=O)S + hydrogen atom, [H] | 3.653
C-S: CC#CC[C]=O + sulfanyl radical, [SH] | 3.261
C-C: [CH2]C#CC + O=[C]S | 2.985

CC(=O)CCC(=O)S:

C-H: [CH2]C(=O)CCC(=O)S + hydrogen atom, [H] | 4.194
C-H: CC(=O)C[CH]C(=O)S + hydrogen atom, [H] | 4.075
C-H: CC(=O)[CH]CC(=O)S + hydrogen atom, [H] | 4.038
S-H: CC(=O)CCC(=O)[S] + hydrogen atom, [H] | 3.852
C-C: methyl radical, [CH3] + O=[C]CCC(=O)S | 3.734
C-C: acetyl radical, C[C]=O + [CH2]CC(=O)S | 3.694
C-C: [CH2]CC(C)=O + O=[C]S | 3.586
C-C: [CH2]C(C)=O + [CH2]C(=O)S | 3.508
C-S: CC(=O)CC[C]=O + sulfanyl radical, [SH] | 3.259

CC(C)(C)CC(=O)S:

C-H: [CH2]C(C)(C)CC(=O)S + hydrogen atom, [H] | 4.459
C-H: CC(C)(C)[CH]C(=O)S + hydrogen atom, [H] | 4.039
S-H: CC(C)(C)CC(=O)[S] + hydrogen atom, [H] | 3.832
C-C: methyl radical, [CH3] + C[C](C)CC(=O)S | 3.738
C-C: tert-butyl radical, C[C](C)C + [CH2]C(=O)S | 3.551
C-C: [CH2]C(C)(C)C + O=[C]S | 3.536
C-S: CC(C)(C)C[C]=O + sulfanyl radical, [SH] | 3.197

CC(C)CC(=O)S:

C-H: [CH2]C(C)CC(=O)S + hydrogen atom, [H] | 4.421
C-H: C[C](C)CC(=O)S + hydrogen atom, [H] | 4.188
C-H: CC(C)[CH]C(=O)S + hydrogen atom, [H] | 4.085
S-H: CC(C)CC(=O)[S] + hydrogen atom, [H] | 3.843
C-C: methyl radical, [CH3] + C[CH]CC(=O)S | 3.840
C-C: isopropyl radical, C[CH]C + [CH2]C(=O)S | 3.632
C-C: [CH2]C(C)C + O=[C]S | 3.555
C-S: CC(C)C[C]=O + sulfanyl radical, [SH] | 3.231

CN(C)CC(=O)S:

C-H: [CH2]N(C)CC(=O)S + hydrogen atom, [H] | 4.064
S-H: CN(C)CC(=O)[S] + hydrogen atom, [H] | 3.694
C-H: CN(C)[CH]C(=O)S + hydrogen atom, [H] | 3.471
C-N: methyl radical, [CH3] + C[N]CC(=O)S | 3.436
C-N: C[N]C + [CH2]C(=O)S | 3.266
C-S: CN(C)C[C]=O + sulfanyl radical, [SH] | 3.222
C-C: [CH2]N(C)C + O=[C]S | 3.192